Calculated bond strengths (gas phase, 298.15 K, ±3 kJ/mol):

CC(=O)Nc1ccc2cccc(NC(C)=O)c2c1:

| bond | radicals formed | bond dissociation enthalpy (kJ/mol) |
| --- | --- | --- |
| C-H | CC(=O)Nc1ccc2[c]ccc(NC(C)=O)c2c1 + hydrogen atom ([H]) | 475 |
| C-H | CC(=O)Nc1c[c]c2cccc(NC(C)=O)c2c1 + hydrogen atom ([H]) | 474 |
| C-H | CC(=O)Nc1[c]cc2cccc(NC(C)=O)c2c1 + hydrogen atom ([H]) | 473 |
| C-H | CC(=O)Nc1ccc2cc[c]c(NC(C)=O)c2c1 + hydrogen atom ([H]) | 473 |
| C-H | CC(=O)Nc1ccc2c[c]cc(NC(C)=O)c2c1 + hydrogen atom ([H]) | 472 |
| C-N | CC([NH])=O + CC(=O)Nc1cccc2cc[c]cc12 | 468 |
| C-N | CC(=O)Nc1ccc2ccc[c]c2c1 + CC([NH])=O | 462 |
| C-H | CC(=O)Nc1[c]c2c(NC(C)=O)cccc2cc1 + hydrogen atom ([H]) | 457 |
| C-H | [CH2]C(=O)Nc1ccc2cccc(NC(C)=O)c2c1 + hydrogen atom ([H]) | 408 |
| C-H | [CH2]C(=O)Nc1cccc2ccc(NC(C)=O)cc12 + hydrogen atom ([H]) | 408 |
| N-H | CC(=O)[N]c1ccc2cccc(NC(C)=O)c2c1 + hydrogen atom ([H]) | 397 |
| N-H | CC(=O)[N]c1cccc2ccc(NC(C)=O)cc12 + hydrogen atom ([H]) | 384 |
| C-C | methyl radical ([CH3]) + CC(=O)Nc1cccc2ccc(N[C]=O)cc12 | 370 |
| C-C | CC(=O)Nc1ccc2cccc(N[C]=O)c2c1 + methyl radical ([CH3]) | 369 |
| C-N | acetyl radical (C[C]=O) + CC(=O)Nc1cccc2ccc([NH])cc12 | 344 |
| C-N | CC(=O)Nc1ccc2cccc([NH])c2c1 + acetyl radical (C[C]=O) | 328 |

CC(=O)Nc1ccc2cccc(O)c2c1:

| bond | radicals formed | bond dissociation enthalpy (kJ/mol) |
| --- | --- | --- |
| C-H | CC(=O)Nc1ccc2[c]ccc(O)c2c1 + hydrogen atom ([H]) | 477 |
| C-H | CC(=O)Nc1ccc2cc[c]c(O)c2c1 + hydrogen atom ([H]) | 475 |
| C-H | CC(=O)Nc1c[c]c2cccc(O)c2c1 + hydrogen atom ([H]) | 473 |
| C-H | CC(=O)Nc1[c]cc2cccc(O)c2c1 + hydrogen atom ([H]) | 472 |
| C-H | CC(=O)Nc1ccc2c[c]cc(O)c2c1 + hydrogen atom ([H]) | 472 |
| C-O | CC(=O)Nc1ccc2ccc[c]c2c1 + hydroxyl radical ([OH]) | 468 |
| C-H | CC(=O)Nc1[c]c2c(O)cccc2cc1 + hydrogen atom ([H]) | 463 |
| C-N | CC([NH])=O + Oc1cccc2cc[c]cc12 | 460 |
| C-H | [CH2]C(=O)Nc1ccc2cccc(O)c2c1 + hydrogen atom ([H]) | 408 |
| N-H | CC(=O)[N]c1ccc2cccc(O)c2c1 + hydrogen atom ([H]) | 394 |
| C-C | methyl radical ([CH3]) + O=[C]Nc1ccc2cccc(O)c2c1 | 367 |
| C-N | acetyl radical (C[C]=O) + [NH]c1ccc2cccc(O)c2c1 | 339 |
| O-H | CC(=O)Nc1ccc2cccc([O])c2c1 + hydrogen atom ([H]) | 335 |

CC(=O)Nc1ccc2cccc(S(C)(=O)=O)c2c1:

| bond | radicals formed | bond dissociation enthalpy (kJ/mol) |
| --- | --- | --- |
| C-H | CC(=O)Nc1ccc2cc[c]c(S(C)(=O)=O)c2c1 + hydrogen atom ([H]) | 479 |
| C-H | CC(=O)Nc1ccc2c[c]cc(S(C)(=O)=O)c2c1 + hydrogen atom ([H]) | 474 |
| C-H | CC(=O)Nc1[c]cc2cccc(S(C)(=O)=O)c2c1 + hydrogen atom ([H]) | 474 |
| C-H | CC(=O)Nc1c[c]c2cccc(S(C)(=O)=O)c2c1 + hydrogen atom ([H]) | 474 |
| C-H | CC(=O)Nc1ccc2[c]ccc(S(C)(=O)=O)c2c1 + hydrogen atom ([H]) | 473 |
| C-H | CC(=O)Nc1[c]c2c(S(C)(=O)=O)cccc2cc1 + hydrogen atom ([H]) | 470 |
| C-N | CC([NH])=O + CS(=O)(=O)c1cccc2cc[c]cc12 | 463 |
| C-H | [CH2]S(=O)(=O)c1cccc2ccc(NC(C)=O)cc12 + hydrogen atom ([H]) | 436 |
| C-H | [CH2]C(=O)Nc1ccc2cccc(S(C)(=O)=O)c2c1 + hydrogen atom ([H]) | 410 |
| N-H | CC(=O)[N]c1ccc2cccc(S(C)(=O)=O)c2c1 + hydrogen atom ([H]) | 399 |
| C-C | methyl radical ([CH3]) + CS(=O)(=O)c1cccc2ccc(N[C]=O)cc12 | 370 |
| C-S | CC(=O)Nc1ccc2ccc[c]c2c1 + C[S](=O)=O | 347 |
| C-N | acetyl radical (C[C]=O) + CS(=O)(=O)c1cccc2ccc([NH])cc12 | 347 |
| C-S | CC(=O)Nc1ccc2cccc([S](=O)=O)c2c1 + methyl radical ([CH3]) | 301 |

CC(=O)Nc1cccc2ccc(Br)cc12:

| bond | radicals formed | bond dissociation enthalpy (kJ/mol) |
| --- | --- | --- |
| C-H | CC(=O)Nc1cccc2c[c]c(Br)cc12 + hydrogen atom ([H]) | 479 |
| C-H | CC(=O)Nc1cc[c]c2ccc(Br)cc12 + hydrogen atom ([H]) | 477 |
| C-H | CC(=O)Nc1cccc2[c]cc(Br)cc12 + hydrogen atom ([H]) | 474 |
| C-H | CC(=O)Nc1[c]ccc2ccc(Br)cc12 + hydrogen atom ([H]) | 472 |
| C-H | CC(=O)Nc1c[c]cc2ccc(Br)cc12 + hydrogen atom ([H]) | 472 |
| C-H | CC(=O)Nc1cccc2ccc(Br)[c]c12 + hydrogen atom ([H]) | 465 |
| C-N | CC([NH])=O + Brc1ccc2ccc[c]c2c1 | 455 |
| C-H | [CH2]C(=O)Nc1cccc2ccc(Br)cc12 + hydrogen atom ([H]) | 409 |
| N-H | CC(=O)[N]c1cccc2ccc(Br)cc12 + hydrogen atom ([H]) | 382 |
| C-C | methyl radical ([CH3]) + O=[C]Nc1cccc2ccc(Br)cc12 | 368 |
| C-Br | CC(=O)Nc1cccc2cc[c]cc12 + bromine atom ([Br]) | 344 |
| C-N | acetyl radical (C[C]=O) + [NH]c1cccc2ccc(Br)cc12 | 326 |

CC(=O)Nc1cccc2ccc(C#N)cc12:

| bond | radicals formed | bond dissociation enthalpy (kJ/mol) |
| --- | --- | --- |
| C-C | CC(=O)Nc1cccc2cc[c]cc12 + [C]#N | 560 |
| C-H | CC(=O)Nc1cccc2c[c]c(C#N)cc12 + hydrogen atom ([H]) | 481 |
| C-H | CC(=O)Nc1cc[c]c2ccc(C#N)cc12 + hydrogen atom ([H]) | 478 |
| C-H | CC(=O)Nc1cccc2[c]cc(C#N)cc12 + hydrogen atom ([H]) | 476 |
| C-H | CC(=O)Nc1[c]ccc2ccc(C#N)cc12 + hydrogen atom ([H]) | 473 |
| C-H | CC(=O)Nc1c[c]cc2ccc(C#N)cc12 + hydrogen atom ([H]) | 472 |
| C-H | CC(=O)Nc1cccc2ccc(C#N)[c]c12 + hydrogen atom ([H]) | 466 |
| C-N | CC([NH])=O + N#Cc1ccc2ccc[c]c2c1 | 455 |
| C-H | [CH2]C(=O)Nc1cccc2ccc(C#N)cc12 + hydrogen atom ([H]) | 409 |
| N-H | CC(=O)[N]c1cccc2ccc(C#N)cc12 + hydrogen atom ([H]) | 384 |
| C-C | methyl radical ([CH3]) + N#Cc1ccc2cccc(N[C]=O)c2c1 | 370 |
| C-N | acetyl radical (C[C]=O) + N#Cc1ccc2cccc([NH])c2c1 | 326 |

CC(=O)Nc1cccc2ccc(C(C)=O)cc12:

| bond | radicals formed | bond dissociation enthalpy (kJ/mol) |
| --- | --- | --- |
| C-H | CC(=O)Nc1cc[c]c2ccc(C(C)=O)cc12 + hydrogen atom ([H]) | 477 |
| C-H | CC(=O)Nc1cccc2[c]cc(C(C)=O)cc12 + hydrogen atom ([H]) | 474 |
| C-H | CC(=O)Nc1[c]ccc2ccc(C(C)=O)cc12 + hydrogen atom ([H]) | 473 |
| C-H | CC(=O)Nc1c[c]cc2ccc(C(C)=O)cc12 + hydrogen atom ([H]) | 471 |
| C-H | CC(=O)Nc1cccc2c[c]c(C(C)=O)cc12 + hydrogen atom ([H]) | 470 |
| C-H | CC(=O)Nc1cccc2ccc(C(C)=O)[c]c12 + hydrogen atom ([H]) | 458 |
| C-N | CC([NH])=O + CC(=O)c1ccc2ccc[c]c2c1 | 456 |
| C-C | CC(=O)Nc1cccc2cc[c]cc12 + acetyl radical (C[C]=O) | 414 |
| C-H | [CH2]C(=O)Nc1cccc2ccc(C(C)=O)cc12 + hydrogen atom ([H]) | 409 |
| C-H | [CH2]C(=O)c1ccc2cccc(NC(C)=O)c2c1 + hydrogen atom ([H]) | 404 |
| N-H | CC(=O)[N]c1cccc2ccc(C(C)=O)cc12 + hydrogen atom ([H]) | 383 |
| C-C | methyl radical ([CH3]) + CC(=O)c1ccc2cccc(N[C]=O)c2c1 | 369 |
| C-C | CC(=O)Nc1cccc2ccc([C]=O)cc12 + methyl radical ([CH3]) | 357 |
| C-N | acetyl radical (C[C]=O) + CC(=O)c1ccc2cccc([NH])c2c1 | 326 |

CC(=O)Nc1cccc2ccc(C(C)C)cc12:

| bond | radicals formed | bond dissociation enthalpy (kJ/mol) |
| --- | --- | --- |
| C-H | CC(=O)Nc1cc[c]c2ccc(C(C)C)cc12 + hydrogen atom ([H]) | 476 |
| C-H | CC(=O)Nc1[c]ccc2ccc(C(C)C)cc12 + hydrogen atom ([H]) | 472 |
| C-H | CC(=O)Nc1cccc2[c]cc(C(C)C)cc12 + hydrogen atom ([H]) | 472 |
| C-H | CC(=O)Nc1c[c]cc2ccc(C(C)C)cc12 + hydrogen atom ([H]) | 472 |
| C-H | CC(=O)Nc1cccc2c[c]c(C(C)C)cc12 + hydrogen atom ([H]) | 470 |
| C-H | CC(=O)Nc1cccc2ccc(C(C)C)[c]c12 + hydrogen atom ([H]) | 459 |
| C-N | CC([NH])=O + CC(C)c1ccc2ccc[c]c2c1 | 454 |
| C-H | [CH2]C(C)c1ccc2cccc(NC(C)=O)c2c1 + hydrogen atom ([H]) | 425 |
| C-C | CC(=O)Nc1cccc2cc[c]cc12 + isopropyl radical (C[CH]C) | 424 |
| C-H | [CH2]C(=O)Nc1cccc2ccc(C(C)C)cc12 + hydrogen atom ([H]) | 409 |
| N-H | CC(=O)[N]c1cccc2ccc(C(C)C)cc12 + hydrogen atom ([H]) | 380 |
| C-C | methyl radical ([CH3]) + CC(C)c1ccc2cccc(N[C]=O)c2c1 | 367 |
| C-H | C[C](C)c1ccc2cccc(NC(C)=O)c2c1 + hydrogen atom ([H]) | 359 |
| C-N | acetyl radical (C[C]=O) + CC(C)c1ccc2cccc([NH])c2c1 | 325 |
| C-C | C[CH]c1ccc2cccc(NC(C)=O)c2c1 + methyl radical ([CH3]) | 317 |

CC(=O)Nc1cccc2ccc(C(F)(F)F)cc12:

| bond | radicals formed | bond dissociation enthalpy (kJ/mol) |
| --- | --- | --- |
| C-F | CC(=O)Nc1cccc2ccc([C](F)F)cc12 + fluorine atom ([F]) | 495 |
| C-H | CC(=O)Nc1cccc2c[c]c(C(F)(F)F)cc12 + hydrogen atom ([H]) | 479 |
| C-H | CC(=O)Nc1cc[c]c2ccc(C(F)(F)F)cc12 + hydrogen atom ([H]) | 477 |
| C-H | CC(=O)Nc1cccc2[c]cc(C(F)(F)F)cc12 + hydrogen atom ([H]) | 476 |
| C-H | CC(=O)Nc1[c]ccc2ccc(C(F)(F)F)cc12 + hydrogen atom ([H]) | 473 |
| C-H | CC(=O)Nc1c[c]cc2ccc(C(F)(F)F)cc12 + hydrogen atom ([H]) | 472 |
| C-H | CC(=O)Nc1cccc2ccc(C(F)(F)F)[c]c12 + hydrogen atom ([H]) | 465 |
| C-C | CC(=O)Nc1cccc2cc[c]cc12 + F[C](F)F | 464 |
| C-N | CC([NH])=O + FC(F)(F)c1ccc2ccc[c]c2c1 | 455 |
| C-H | [CH2]C(=O)Nc1cccc2ccc(C(F)(F)F)cc12 + hydrogen atom ([H]) | 409 |
| N-H | CC(=O)[N]c1cccc2ccc(C(F)(F)F)cc12 + hydrogen atom ([H]) | 385 |
| C-C | methyl radical ([CH3]) + O=[C]Nc1cccc2ccc(C(F)(F)F)cc12 | 370 |
| C-N | acetyl radical (C[C]=O) + [NH]c1cccc2ccc(C(F)(F)F)cc12 | 328 |